Computed conformers (isolated molecules, atoms numbered as in the SMILES, hydrogens last, machine-learned potential, ±0.1 kcal/mol):

COC(=O)C[C@H](Br)c1ccco1:

| conformer | shape | energy above the lowest (kcal/mol) |
| --- | --- | --- |
| 1 | C1-O2-C3-O4 0°; O2-C3-C5-C6 146°; C3-C5-C6-Br7 -68°; C5-C6-C8-C9 -136° | 0.00 |
| 2 | C1-O2-C3-O4 1°; O2-C3-C5-C6 -155°; C3-C5-C6-Br7 -170°; C5-C6-C8-C9 -134° | 0.13 |
| 3 | C1-O2-C3-O4 0°; O2-C3-C5-C6 147°; C3-C5-C6-Br7 -67°; C5-C6-C8-C9 16° | 0.35 |
| 4 | C1-O2-C3-O4 -3°; O2-C3-C5-C6 -45°; C3-C5-C6-Br7 -59°; C5-C6-C8-C9 -135° | 0.67 |
| 5 | C1-O2-C3-O4 2°; O2-C3-C5-C6 45°; C3-C5-C6-Br7 -178°; C5-C6-C8-C9 -134° | 0.79 |

CN(C)c1cccc(C(F)F)c1C(N)=O:

| conformer | shape | energy above the lowest (kcal/mol) |
| --- | --- | --- |
| 1 | C1-N2-C4-C5 -113°; C7-C8-C9-F10 4°; C8-C12-C13-N14 -132°; C12-C13-N14-H26 -24° | 0.00 |
| 2 | C1-N2-C4-C5 -112°; C7-C8-C9-F10 77°; C8-C12-C13-N14 -134°; C12-C13-N14-H26 -25° | 0.57 |
| 3 | C1-N2-C4-C5 28°; C7-C8-C9-F10 -99°; C8-C12-C13-N14 -75°; C12-C13-N14-H26 171° | 4.03 |
| 4 | C1-N2-C4-C5 -70°; C7-C8-C9-F10 -111°; C8-C12-C13-N14 -67°; C12-C13-N14-H26 18° | 4.91 |

C=C[C@H](C=O)C[C@H](C=C)OC(F)(F)F:

| conformer | shape | energy above the lowest (kcal/mol) |
| --- | --- | --- |
| 1 | C1-C2-C3-C4 -110°; C2-C3-C4-O5 -111°; C2-C3-C6-C7 -174°; C3-C6-C7-C8 180°; C6-C7-C8-C9 115° | 0.00 |
| 2 | C1-C2-C3-C4 119°; C2-C3-C4-O5 -120°; C2-C3-C6-C7 -171°; C3-C6-C7-C8 -175°; C6-C7-C8-C9 -117° | 0.71 |
| 3 | C1-C2-C3-C4 -109°; C2-C3-C4-O5 -110°; C2-C3-C6-C7 -175°; C3-C6-C7-C8 179°; C6-C7-C8-C9 8° | 0.86 |
| 4 | C1-C2-C3-C4 -107°; C2-C3-C4-O5 -122°; C2-C3-C6-C7 -63°; C3-C6-C7-C8 -65°; C6-C7-C8-C9 117° | 1.10 |
| 5 | C1-C2-C3-C4 -96°; C2-C3-C4-O5 -124°; C2-C3-C6-C7 -79°; C3-C6-C7-C8 -175°; C6-C7-C8-C9 -117° | 1.97 |

C=C[C@H](C=O)C[C@@H](C=C)OC(F)(F)F:

| conformer | shape | energy above the lowest (kcal/mol) |
| --- | --- | --- |
| 1 | C1-C2-C3-C4 -110°; C2-C3-C4-O5 -117°; C2-C3-C6-C7 -68°; C3-C6-C7-C8 175°; C6-C7-C8-C9 -117° | 0.00 |
| 2 | C1-C2-C3-C4 -108°; C2-C3-C4-O5 -117°; C2-C3-C6-C7 -69°; C3-C6-C7-C8 175°; C6-C7-C8-C9 -4° | 0.82 |
| 3 | C1-C2-C3-C4 -108°; C2-C3-C4-O5 -114°; C2-C3-C6-C7 -178°; C3-C6-C7-C8 54°; C6-C7-C8-C9 -118° | 0.94 |
| 4 | C1-C2-C3-C4 26°; C2-C3-C4-O5 -120°; C2-C3-C6-C7 -173°; C3-C6-C7-C8 55°; C6-C7-C8-C9 -117° | 1.59 |
| 5 | C1-C2-C3-C4 -114°; C2-C3-C4-O5 -134°; C2-C3-C6-C7 62°; C3-C6-C7-C8 167°; C6-C7-C8-C9 -114° | 2.26 |

CS/N=C/C=C\OC(C)=O:

| conformer | shape | energy above the lowest (kcal/mol) |
| --- | --- | --- |
| 1 | C1-S2-N3-C4 178°; N3-C4-C5-C6 179°; C5-C6-O7-C8 179°; C6-O7-C8-C9 180° | 0.00 |
| 2 | C1-S2-N3-C4 -179°; N3-C4-C5-C6 -1°; C5-C6-O7-C8 -179°; C6-O7-C8-C9 -179° | 3.84 |
| 3 | C1-S2-N3-C4 179°; N3-C4-C5-C6 -2°; C5-C6-O7-C8 179°; C6-O7-C8-C9 179° | 3.86 |
| 4 | C1-S2-N3-C4 -180°; N3-C4-C5-C6 180°; C5-C6-O7-C8 -159°; C6-O7-C8-C9 4° | 6.57 |

CS/N=C\C=C\OC(C)=O:

| conformer | shape | energy above the lowest (kcal/mol) |
| --- | --- | --- |
| 1 | C1-S2-N3-C4 180°; N3-C4-C5-C6 179°; C5-C6-O7-C8 180°; C6-O7-C8-C9 180° | 0.00 |
| 2 | C1-S2-N3-C4 178°; N3-C4-C5-C6 3°; C5-C6-O7-C8 -180°; C6-O7-C8-C9 180° | 1.94 |
| 3 | C1-S2-N3-C4 -180°; N3-C4-C5-C6 -179°; C5-C6-O7-C8 3°; C6-O7-C8-C9 -178° | 3.31 |